Computed positions (Å), relaxed molecules. Atoms in the order of the SMILES, hydrogens last

{"atoms": ["C", "P", "C", "C", "C", "O", "C", "O", "C", "C", "N", "H", "H", "H", "H", "H", "H", "H", "H", "H", "H"],
 "positions": [[-0.813, 0.698, 2.595], [-1.333, 1.522, 1.044], [0.321, 1.95, 0.365], [-1.8, 0.028, 0.016], [-0.668, -0.914, -0.163], [-0.342, -1.773, 0.632], [0.183, -0.748, -1.433], [-0.118, 0.036, -2.295], [1.395, -1.661, -1.495], [2.203, -1.429, -2.685], [2.852, -1.249, -3.622], [-1.687, 0.293, 3.105], [-0.365, 1.452, 3.242], [-0.096, -0.106, 2.432], [1.053, 1.148, 0.472], [0.688, 2.814, 0.918], [0.239, 2.23, -0.684], [-2.157, 0.394, -0.943], [-2.605, -0.468, 0.556], [1.994, -1.518, -0.595], [1.056, -2.696, -1.462]]}

Bonds of each atom but hydrogen, with their lengths:
C1: P2 1.832, H12 1.090, H13 1.090, H14 1.090
P2: C1 1.832, C3 1.838, C4 1.873
C3: P2 1.838, H15 1.091, H16 1.089, H17 1.089
C4: P2 1.873, C5 1.484, H18 1.087, H19 1.089
C5: C4 1.484, O6 1.215, C7 1.538
O6: C5 1.215
C7: C5 1.538, O8 1.203, C9 1.519
O8: C7 1.203
C9: C7 1.519, C10 1.457, H20 1.091, H21 1.090
C10: C9 1.457, N11 1.154
N11: C10 1.154

Double bonds: C5=O6, C7=O8
Triple bond: C10#N11

SMILES: CP(C)CC(=O)C(=O)CC#N

{"atoms": ["C", "C", "O", "C", "C", "C", "C", "C", "C", "C", "C", "C", "C", "O", "N", "H", "H", "H", "H", "H", "H", "H", "H", "H", "H", "H"],
 "positions": [[0.623, -4.819, 0.748], [-0.084, -3.497, 0.793], [-1.22, -3.362, 1.196], [0.653, -2.304, 0.299], [0.171, -0.971, 0.201], [1.226, -0.292, -0.306], [1.451, 1.133, -0.683], [0.213, 1.962, -0.468], [-0.015, 2.589, 0.754], [-1.178, 3.322, 0.966], [-2.127, 3.43, -0.045], [-1.907, 2.805, -1.268], [-0.743, 2.075, -1.476], [2.266, -1.134, -0.502], [1.894, -2.411, -0.116], [0.006, -5.57, 1.232], [0.804, -5.095, -0.289], [1.595, -4.745, 1.231], [-0.803, -0.603, 0.465], [2.281, 1.527, -0.093], [1.759, 1.17, -1.729], [0.72, 2.506, 1.544], [-1.342, 3.807, 1.918], [-3.03, 4.001, 0.118], [-2.639, 2.887, -2.058], [-0.573, 1.588, -2.427]]}

Bonds of each atom but hydrogen, with their lengths:
C1: C2 1.500, H16 1.086, H17 1.088, H18 1.088
C2: C1 1.500, O3 1.213, C4 1.487
O3: C2 1.213
C4: C2 1.487, C5 1.421, N15 1.313
C5: C4 1.421, C6 1.353, H19 1.074
C6: C5 1.353, C7 1.491, O14 1.352
C7: C6 1.491, C8 1.505, H20 1.092, H21 1.091
C8: C7 1.505, C9 1.392, C13 1.394
C9: C8 1.392, C10 1.391, H22 1.082
C10: C9 1.391, C11 1.391, H23 1.081
C11: C10 1.391, C12 1.391, H24 1.081
C12: C11 1.391, C13 1.390, H25 1.080
C13: C8 1.394, C12 1.390, H26 1.082
O14: C6 1.352, N15 1.385
N15: C4 1.313, O14 1.385

Double bond: C2=O3
Aromatic bonds: C4:C5, C4:N15, C5:C6, C6:O14, C8:C9, C8:C13, C9:C10, C10:C11, C11:C12, C12:C13, O14:N15

SMILES: CC(=O)c1cc(Cc2ccccc2)on1

{"atoms": ["C", "P", "C", "C", "O", "C", "O", "C", "C", "F", "F", "F", "H", "H", "H", "H", "H", "H", "H", "H", "H", "H", "H", "H"],
 "positions": [[0.158, -0.243, -2.48], [0.086, 1.132, -1.269], [1.542, 2.102, -1.815], [0.867, 0.31, 0.205], [2.058, -0.357, -0.167], [-0.075, -0.667, 0.9], [0.723, -1.299, 1.898], [-1.27, 0.047, 1.52], [-2.374, -0.896, 1.904], [-2.903, -1.503, 0.833], [-3.366, -0.267, 2.536], [-1.945, -1.877, 2.724], [-0.602, -0.99, -2.251], [1.139, -0.713, -2.491], [-0.065, 0.162, -3.466], [1.731, 2.907, -1.106], [1.32, 2.552, -2.782], [2.43, 1.477, -1.898], [1.092, 1.117, 0.918], [2.294, -0.917, 0.58], [-0.412, -1.413, 0.173], [0.216, -2.006, 2.3], [-0.95, 0.579, 2.415], [-1.696, 0.763, 0.818]]}

Bonds of each atom but hydrogen, with their lengths:
C1: P2 1.834, H13 1.090, H14 1.088, H15 1.089
P2: C1 1.834, C3 1.833, C4 1.860
C3: P2 1.833, H16 1.089, H17 1.089, H18 1.089
C4: P2 1.860, O5 1.415, C6 1.525, H19 1.100
O5: C4 1.415, H20 0.963
C6: C4 1.525, O7 1.426, C8 1.524, H21 1.095
O7: C6 1.426, H22 0.958
C8: C6 1.524, C9 1.502, H23 1.089, H24 1.089
C9: C8 1.502, F10 1.340, F11 1.334, F12 1.349
F10: C9 1.340
F11: C9 1.334
F12: C9 1.349

SMILES: CP(C)[C@H](O)[C@@H](O)CC(F)(F)F

{"atoms": ["O", "C", "O", "C", "C", "C", "C", "C", "Si", "H", "H", "H", "H", "H", "H", "H", "H", "H", "H"],
 "positions": [[0.519, 1.394, -2.51], [-0.076, 1.907, -1.595], [-0.03, 3.23, -1.346], [-0.923, 1.19, -0.623], [-1.609, -0.057, -1.107], [-0.428, -0.189, -0.201], [-0.63, -0.588, 1.2], [0.238, -1.294, 1.939], [1.901, -1.908, 1.375], [0.543, 3.611, -2.024], [-1.407, 1.795, 0.127], [-1.461, -0.306, -2.147], [-2.584, -0.266, -0.693], [0.495, -0.488, -0.681], [-1.575, -0.272, 1.636], [-0.063, -1.521, 2.956], [2.704, -2.255, 2.564], [2.614, -0.873, 0.6], [1.774, -3.111, 0.527]]}

Bonds of each atom but hydrogen, with their lengths:
O1: C2 1.206
C2: O1 1.206, O3 1.347, C4 1.475
O3: C2 1.347, H10 0.966
C4: C2 1.475, C5 1.503, C6 1.525, H11 1.078
C5: C4 1.503, C6 1.494, H12 1.080, H13 1.080
C6: C4 1.525, C5 1.494, C7 1.471, H14 1.082
C7: C6 1.471, C8 1.341, H15 1.088
C8: C7 1.341, Si9 1.860, H16 1.085
Si9: C8 1.860, H17 1.476, H18 1.477, H19 1.477

Double bonds: O1=C2, C7=C8

SMILES: O=C(O)[C@H]1C[C@@H]1/C=C\[SiH3]